Isomers, calculated (gas phase, 298.15 K)

**C4H9BrN2 (±1.4 kJ/mol)**

isomer: relative enthalpy (kJ/mol)
NCC/N=C/CBr: 0
CN(/C=C\N)CBr: 5
NCC/C=N/CBr: 6
CN(C)CC(=N)Br: 12
CN(/C=C/Br)CN: 33
CN(C)[C@@H]1N[C@H]1Br: 92

**C9H16N2O2 (±2 kJ/mol)**

CC(=O)N[C@@H]1CCC[C@@H](C(N)=O)C1: 0
CC(=O)N[C@H]1CC[C@H](C(N)=O)CC1: 11
CC(=O)N[C@@H]1CC[C@H](NC(C)=O)C1: 30

**C3H5FN2O2 (±0.8 kJ/mol)**

O=[N+]([O-])[C@@H]1N[C@H]1CF: 0
O=[N+]([O-])[C@@H]1N[C@@H]1CF: 11

**C6H10BNO3 (±0.9 kJ/mol)**

O=C(CB(O)O)/N=C/C1CC1: 0
O=C(CB(O)O)/N=C\C1CC1: 5

**C7H8FN (±0.8 kJ/mol)**

N#CC[C@@H]1C[C@H]1/C=C\F: 0
N#CC[C@@H]1C[C@@H]1/C=C\F: 3
N#CC[C@@H]1C[C@H]1/C=C/F: 3
N#CC[C@@H]1C[C@@H]1/C=C/F: 5

**C4H7ClS (±0.7 kJ/mol)**

CS[C@@H]1C[C@H]1Cl: 0
CS[C@@H]1C[C@@H]1Cl: 6

**C15H23N3O3 (±1.3 kJ/mol)**

CCO[C@@]1(C(=O)OC)CCCC[C@@H]1/N=C/c1ccnn1C: 0
CCO[C@@]1(C(=O)OC)CCCC[C@H]1/N=C/c1ccnn1C: 9
CCO[C@@]1(C(=O)OC)CCCC[C@H]1/N=C\c1ccnn1C: 31
CCO[C@@]1(C(=O)OC)CCCC[C@@H]1/N=C\c1ccnn1C: 35

**C11H11NO4 (±1.1 kJ/mol)**

O=C[C@@H](C[C@@H]1CO1)c1ccc([N+](=O)[O-])cc1: 0
O=C[C@@H](C[C@H]1CO1)c1ccc([N+](=O)[O-])cc1: 1